Isomers (computed, gas phase, 298.15 K)

**C6H8F2O2 (±0.5 kcal/mol)**

| isomer | enthalpy above the lowest of these (kcal/mol) |
| --- | --- |
| CC(=O)[C@@H](C=O)CC(F)F | 0.0 |
| C#CCOCOCC(F)F | 57.1 |

**C3H4BBrO2 (±0.3 kcal/mol)**

| isomer | enthalpy above the lowest of these (kcal/mol) |
| --- | --- |
| OB(O)C=C=CBr | 0.0 |
| OB(O)CC#CBr | 7.3 |
| OB(O)C1=C[C@@H]1Br | 13.0 |

**C14H13NO2 (±0.7 kcal/mol)**

| isomer | enthalpy above the lowest of these (kcal/mol) |
| --- | --- |
| Nc1ccc(-c2cccc(CC(=O)O)c2)cc1 | 0.0 |
| O=C(Cc1ccccc1)Nc1cccc(O)c1 | 7.7 |
| O=C(O)c1cccc(NCc2ccccc2)c1 | 7.7 |
| Nc1cccc(C(=O)OCc2ccccc2)c1 | 11.1 |
| Nc1ccc(CC(=O)Oc2ccccc2)cc1 | 14.3 |
| O=C(CCc1ccccc1)c1ncccc1O | 16.3 |
| COC(=O)c1cccnc1-c1ccc(C)cc1 | 16.9 |
| CC(=O)Nc1ccc(Oc2ccccc2)cc1 | 18.4 |
| COC(=O)c1ccc(Cc2ccccc2)cn1 | 19.7 |
| Cc1ccc(C[C@@](O)(C#N)c2ccco2)cc1 | 43.5 |
| C(=N\COc1ccccc1)/Oc1ccccc1 | 46.5 |
| CC#C[C@@H]1CCC=C1c1ccc([N+](=O)[O-])cc1 | 124.3 |

**C15H19F3N4O2 (±0.3 kcal/mol)**

| isomer | enthalpy above the lowest of these (kcal/mol) |
| --- | --- |
| CN(C)[C@@]1(/C=C/C(F)(F)F)CCC[C@H](C(=O)Oc2cnncn2)C1 | 0.0 |
| CN(C)[C@@]1(/C=C/C(F)(F)F)CCC[C@@H](C(=O)Oc2cnncn2)C1 | 1.3 |
| CN(C)[C@@]1(/C=C\C(F)(F)F)CCC[C@H](C(=O)Oc2cnncn2)C1 | 5.9 |
| CN(C)[C@@]1(/C=C\C(F)(F)F)CCC[C@@H](C(=O)Oc2cnncn2)C1 | 7.5 |

**C8H16ClNO2Si (±0.2 kcal/mol)**

| isomer | enthalpy above the lowest of these (kcal/mol) |
| --- | --- |
| C[Si](C)(C)CN1OC[C@@H](C=O)[C@@H]1Cl | 0.0 |
| C[Si](C)(C)CN1OC[C@@H](C=O)[C@H]1Cl | 0.6 |

**C13H15N5O3 (±0.3 kcal/mol)**

| isomer | enthalpy above the lowest of these (kcal/mol) |
| --- | --- |
| CC(=O)[C@@H]1CCC[C@H](C(=O)Nc2ncc3[nH]cnc3n2)O1 | 0.0 |
| CC(=O)[C@@H]1CCC[C@@H](C(=O)Nc2ncc3[nH]cnc3n2)O1 | 0.5 |

**C10H5ClN2 (±0.6 kcal/mol)**

| isomer | enthalpy above the lowest of these (kcal/mol) |
| --- | --- |
| N#Cc1ccc2ccc(Cl)nc2c1 | 0.0 |
| N#Cc1ccc2ccc(Cl)cc2n1 | 3.8 |

**C3H5NO3 (±0.17 kcal/mol)**

| isomer | enthalpy above the lowest of these (kcal/mol) |
| --- | --- |
| O=C(CO)/N=C\O | 0.0 |
| O=C(CO)/N=C/O | 2.9 |